# Computed enthalpies of homolysis of CC(=O)C1CCCC1Br (gas phase, 298.15 K, from a machine-learned potential, ±0.5 kcal/mol)

| bond | radicals formed | enthalpy of homolysis (kcal/mol) |
| --- | --- | --- |
| C-Br | CC(=O)C1[CH]CCC1 + [Br] (bromine atom) | 69.3 |
| C-C | C[C]=O (acetyl radical) + BrC1[CH]CCC1 | 76.9 |
| C-C | [CH3] (methyl radical) + O=[C]C1CCCC1Br | 84.8 |
| C-H | CC(=O)[C]1CCCC1Br + [H] (hydrogen atom) | 85.7 |
| C-H | CC(=O)C1CCC[C]1Br + [H] (hydrogen atom) | 95.3 |
| C-H | CC(=O)C1CC[CH]C1Br + [H] (hydrogen atom) | 96.2 |
| C-H | CC(=O)C1[CH]CCC1Br + [H] (hydrogen atom) | 96.2 |
| C-H | [CH2]C(=O)C1CCCC1Br + [H] (hydrogen atom) | 96.5 |
| C-H | CC(=O)C1C[CH]CC1Br + [H] (hydrogen atom) | 97.4 |